## Conformers of CC#Cc1cccc(/C=C\CCl)c1 (calculated, gas phase, atoms numbered as in the SMILES, hydrogens last, ±0.4 kJ/mol)

conformer: shape, energy above the lowest (kJ/mol)
1: C7-C8-C9-C10 -40°; C9-C10-C11-Cl12 104°, 0.0
2: C7-C8-C9-C10 41°; C9-C10-C11-Cl12 -104°, 0.0
3: C7-C8-C9-C10 141°; C9-C10-C11-Cl12 105°, 0.1
4: C7-C8-C9-C10 -141°; C9-C10-C11-Cl12 -105°, 0.1